Enthalpies of isomers, computed (isolated molecules, 298.15 K)

**C11H8F2N4O3 (±0.3 kcal/mol)**

isomer: relative enthalpy (kcal/mol)
- N#Cc1ccc(C(F)(F)/C=N/O/C=N\O)cc1C(N)=O: 0.0
- N#Cc1ccc(C(F)(F)/C=N\O/C=N\O)cc1C(N)=O: 0.4
- N#Cc1ccc(C(F)(F)/C=N/O/C=N/O)cc1C(N)=O: 1.4
- N#Cc1ccc(C(F)(F)/C=N\O/C=N/O)cc1C(N)=O: 2.5

**C12H16N2O3 (±0.7 kcal/mol)**

- O=C(OCc1ccncn1)[C@@H]1CCCCOC1: 0.0
- O=C(Nc1ccon1)[C@@H]1CCC[C@H]2OCC[C@H]21: 15.5
- CC(C)(COc1cc[nH]c1CO)c1cnco1: 18.1
- C=Cc1ccc(O[C@@](C)(CC)C(=O)OC)nn1: 23.5

**C14H18N2O3 (±0.8 kcal/mol)**

- COC(=O)c1ccc(NC(=O)[C@@H]2CCCNC2)cc1: 0.0
- O=C(O[C@@H]1CNC[C@@H]2COCC[C@H]21)c1cccnc1: 18.6
- O=C(O)C[C@@H]1CCCC[C@H]1/N=N/c1ccc(O)cc1: 19.9
- Cc1ccc(C=O)c(C(N)=O)c1C[C@@H](C=O)N(C)C: 23.5
- CC(=O)c1cc(/C=N/O)c(/C=N/O)cc1C(C)(C)C: 86.4